Effects of one substituent (computed, isolated molecules, 298.15 K, machine-learned potential, ±2 kJ/mol)

**Bond dissociation enthalpy**

{"substituent": "vinyl", "molecule": "C=Cc1cncc(C=C)c1", "product": "C=Cc1[c]c(C=C)cnc1 + [H]", "bond_dissociation_enthalpy_kj_per_mol": 465}
{"substituent": "acetyl", "molecule": "C=Cc1cncc(C(C)=O)c1", "product": "C=Cc1[c]c(C(C)=O)cnc1 + [H]", "bond_dissociation_enthalpy_kj_per_mol": 466}
{"substituent": "benzyl", "molecule": "C=Cc1cncc(Cc2ccccc2)c1", "product": "C=Cc1[c]c(Cc2ccccc2)cnc1 + [H]", "bond_dissociation_enthalpy_kj_per_mol": 469}
{"substituent": "acetamido", "molecule": "C=Cc1cncc(NC(C)=O)c1", "product": "C=Cc1[c]c(NC(C)=O)cnc1 + [H]", "bond_dissociation_enthalpy_kj_per_mol": 470}
{"substituent": "hydroxy", "molecule": "C=Cc1cncc(O)c1", "product": "C=Cc1[c]c(O)cnc1 + [H]", "bond_dissociation_enthalpy_kj_per_mol": 472}
{"substituent": "methylsulfonyl", "molecule": "C=Cc1cncc(S(C)(=O)=O)c1", "product": "C=Cc1[c]c(S(C)(=O)=O)cnc1 + [H]", "bond_dissociation_enthalpy_kj_per_mol": 475}
{"substituent": "cyano", "molecule": "C=Cc1cncc(C#N)c1", "product": "C=Cc1[c]c(C#N)cnc1 + [H]", "bond_dissociation_enthalpy_kj_per_mol": 475}
{"substituent": "nitro", "molecule": "C=Cc1cncc([N+](=O)[O-])c1", "product": "C=Cc1[c]c([N+](=O)[O-])cnc1 + [H]", "bond_dissociation_enthalpy_kj_per_mol": 480}

**Exchange of bromine for amino with N**

{"substituent": "dihydroxyboryl", "molecule": "CP(C)C(Br)CB(O)O", "product": "CP(C)C(N)CB(O)O + Br", "reaction_enthalpy_kj_per_mol": 15}
{"substituent": "fluoro", "molecule": "CP(C)C(Br)CF", "product": "CP(C)C(N)CF + Br", "reaction_enthalpy_kj_per_mol": 21}
{"substituent": "hydroxy", "molecule": "CP(C)C(Br)CO", "product": "CP(C)C(N)CO + Br", "reaction_enthalpy_kj_per_mol": 24}
{"substituent": "4-pyridyl", "molecule": "CP(C)C(Br)Cc1ccncc1", "product": "CP(C)C(N)Cc1ccncc1 + Br", "reaction_enthalpy_kj_per_mol": 24}
{"substituent": "isopropenyl", "molecule": "C=C(C)CC(Br)P(C)C", "product": "C=C(C)CC(N)P(C)C + Br", "reaction_enthalpy_kj_per_mol": 26}
{"substituent": "H", "molecule": "CC(Br)P(C)C", "product": "CC(N)P(C)C + Br", "reaction_enthalpy_kj_per_mol": 28}
{"substituent": "difluoromethyl", "molecule": "CP(C)C(Br)CC(F)F", "product": "CP(C)C(N)CC(F)F + Br", "reaction_enthalpy_kj_per_mol": 30}
{"substituent": "methyl", "molecule": "CCC(Br)P(C)C", "product": "CCC(N)P(C)C + Br", "reaction_enthalpy_kj_per_mol": 31}

**Imine formation with methylamine with CN**

{"substituent": "H", "molecule": "CC(C#N)CC=O", "product": "CN=CCC(C)C#N + O", "reaction_enthalpy_kj_per_mol": -24}
{"substituent": "phenyl", "molecule": "N#CC(CC=O)Cc1ccccc1", "product": "CN=CCC(C#N)Cc1ccccc1 + O", "reaction_enthalpy_kj_per_mol": -23}
{"substituent": "4-methylphenyl", "molecule": "Cc1ccc(CC(C#N)CC=O)cc1", "product": "CN=CCC(C#N)Cc1ccc(C)cc1 + O", "reaction_enthalpy_kj_per_mol": -23}
{"substituent": "chloro", "molecule": "N#CC(CCl)CC=O", "product": "CN=CCC(C#N)CCl + O", "reaction_enthalpy_kj_per_mol": -23}
{"substituent": "methoxycarbonyl", "molecule": "COC(=O)CC(C#N)CC=O", "product": "CN=CCC(C#N)CC(=O)OC + O", "reaction_enthalpy_kj_per_mol": -22}
{"substituent": "tert-butyl", "molecule": "CC(C)(C)CC(C#N)CC=O", "product": "CN=CCC(C#N)CC(C)(C)C + O", "reaction_enthalpy_kj_per_mol": -21}
{"substituent": "acetamido", "molecule": "CC(=O)NCC(C#N)CC=O", "product": "CN=CCC(C#N)CNC(C)=O + O", "reaction_enthalpy_kj_per_mol": -13}